Electron affinities of radicals, computed (gas phase, 298.15 K, ±0.02 eV)

radical                         anion                            electron affinity (eV)
[CH2]C(=O)N1CCN(S(C)(=O)=O)CC1  [CH2-]C(=O)N1CCN(S(C)(=O)=O)CC1  2.040
[CH2]S(=O)(=O)N1CCN(C(C)=O)CC1  [CH2-]S(=O)(=O)N1CCN(C(C)=O)CC1  2.457